## Reaction thermochemistry (calculated, isolated molecules, 298.15 K, ±0.5 to 1 kcal/mol)

reaction,heat of reaction (kcal/mol)
O=C1CCC(Cc2ccccc2)CC1F + CN = CN=C1CCC(Cc2ccccc2)CC1F + O,-2.7
O=C1CCC(Cc2ccccc2)CC1F + C = CC1CCC(=O)C(F)C1 + Cc1ccccc1,3.2
O=C1CCC(Cc2ccccc2)CC1F + ClCl = O=C1CCC(Cc2ccccc2)C(Cl)C1F + Cl,-28.8
O=C1CCC(Cc2ccccc2)CC1F + ClCl = O=C1CCC(Cc2ccc(Cl)cc2)CC1F + Cl,-29.3
O=C1CCC(Cc2ccccc2)CC1F + ClCl = O=C1CCC(Cc2ccccc2Cl)CC1F + Cl,-29.9
O=C1CCC(Cc2ccccc2)CC1F + NO = ON=C1CCC(Cc2ccccc2)CC1F + O,-13.2
O=C1CCC(Cc2ccccc2)CC1F + O[N+](=O)[O-] = O=C1CCC(Cc2cccc([N+](=O)[O-])c2)CC1F + O,-29.1
O=C1CCC(Cc2ccccc2)CC1F + C#N = N#CC1(O)CCC(Cc2ccccc2)CC1F,-16.1
O=C1CCC(Cc2ccccc2)CC1O + ClCl = O=C1CCC(Cc2ccccc2Cl)CC1O + Cl,-30.1
O=C1CCC(Cc2ccccc2)CC1O + ClCl = O=C1CC(Cl)C(Cc2ccccc2)CC1O + Cl,-30.9
O=C1CCC(Cc2ccccc2)CC1O + ClCl = O=C1CCC(Cc2ccccc2)C(Cl)C1O + Cl,-30.5
O=C1CCC(Cc2ccccc2)CC1O = O=C1C=CC(Cc2ccccc2)CC1 + O,9.6
O=C1CCC(Cc2ccccc2)CC1O + C#N = N#CC1(O)CCC(Cc2ccccc2)CC1O,-12.8
O=C1CCC(Cc2ccccc2)CC1O + O = OC1CC(Cc2ccccc2)CCC1(O)O,-7.6
O=C1CCC(Cc2ccccc2)CC1O + ClCl = O=C1CCC(Cc2ccc(Cl)cc2)CC1O + Cl,-29.3
O=C1CCC(Cc2ccccc2)CC1O + NO = ON=C1CCC(Cc2ccccc2)CC1O + O,-9.5
O=C1CCC(Cc2ccccc2)CC1S + C#N = N#CC1(O)CCC(Cc2ccccc2)CC1S,-15.3
O=C1CCC(Cc2ccccc2)CC1S + O[N+](=O)[O-] = O=C1CCC(Cc2ccc([N+](=O)[O-])cc2)CC1S + O,-30.4
O=C1CCC(Cc2ccccc2)CC1S + C = CC1CCC(=O)C(S)C1 + Cc1ccccc1,3.3
O=C1CCC(Cc2ccccc2)CC1S + NO = ON=C1CCC(Cc2ccccc2)CC1S + O,-11.2
O=C1CCC(Cc2ccccc2)CC1S + O = OC1(O)CCC(Cc2ccccc2)CC1S,-10.3
O=C1CCC(Cc2ccccc2)CC1S + O[N+](=O)[O-] = O=C1CCC(Cc2cccc([N+](=O)[O-])c2)CC1S + O,-30.5
O=C1CCC(Cc2ccccc2)CC1S + [H][H] = OC1CCC(Cc2ccccc2)CC1S,-16.9
O=C1CCC(Cc2ccccc2)CC1S + CO = COC1(O)CCC(Cc2ccccc2)CC1S,-13.8
O=C1CCC(Cc2ccccc2)CC1[N+](=O)[O-] + C#N = N#CC1(O)CCC(Cc2ccccc2)CC1[N+](=O)[O-],-15.1
O=C1CCC(Cc2ccccc2)CC1[N+](=O)[O-] + O = O=[N+]([O-])C1CC(Cc2ccccc2)CCC1(O)O,-11.9
O=C1CCC(Cc2ccccc2)CC1[N+](=O)[O-] + C = CC1CCC(=O)C([N+](=O)[O-])C1 + Cc1ccccc1,3.2
O=C1CCC(Cc2ccccc2)CC1[N+](=O)[O-] + ClCl = O=C1CCC(Cc2cccc(Cl)c2)CC1[N+](=O)[O-] + Cl,-29.4
O=C1CCC(Cc2ccccc2)CC1[N+](=O)[O-] + O[N+](=O)[O-] = O=C1CCC(Cc2cccc([N+](=O)[O-])c2)CC1[N+](=O)[O-] + O,-30.1
O=C1CCC(Cc2ccccc2)CC1[N+](=O)[O-] + ClCl = O=C1CCC(Cl)(Cc2ccccc2)CC1[N+](=O)[O-] + Cl,-32.0
O=C1CCC(Cc2ccccc2)CC1[N+](=O)[O-] + CO = COC1(O)CCC(Cc2ccccc2)CC1[N+](=O)[O-],-15.5
O=C1CCC(Cc2ccccc2)CC1[N+](=O)[O-] + CN = CN=C1CCC(Cc2ccccc2)CC1[N+](=O)[O-] + O,-3.2
O=C1CCC(Cl)CC1 + C#N = N#CC1(O)CCC(Cl)CC1,-12.9
O=C1CCC(Cl)CC1 + [H][H] = OC1CCC(Cl)CC1,-15.4
O=C1CCC(Cl)CC1 + O = OC1(O)CCC(Cl)CC1,-7.7
O=C1CCC(Cl)CC1 + CN = CN=C1CCC(Cl)CC1 + O,-0.4
O=C1CCC(Cl)CC1 + NO = ON=C1CCC(Cl)CC1 + O,-11.3
O=C1CCC(Cl)CC1 + ClCl = O=C1CCC(Cl)C(Cl)C1 + Cl,-29.5
O=C1CCC(Cl)CC1 + CO = COC1(O)CCC(Cl)CC1,-11.3
O=C1CCC(Cl)CC1 + O = O=C1CCC(O)CC1 + Cl,5.5
O=C1CCC(Cl)CC1Cc1ccccc1 + ClCl = O=C1CCC(Cl)(Cl)CC1Cc1ccccc1 + Cl,-28.5
O=C1CCC(Cl)CC1Cc1ccccc1 + C#N = N#CC1(O)CCC(Cl)CC1Cc1ccccc1,-13.4
O=C1CCC(Cl)CC1Cc1ccccc1 + O[N+](=O)[O-] = O=C1CCC(Cl)CC1Cc1ccc([N+](=O)[O-])cc1 + O,-30.8
O=C1CCC(Cl)CC1Cc1ccccc1 = O=C1CCC=CC1Cc1ccccc1 + Cl,16.0
O=C1CCC(Cl)CC1Cc1ccccc1 = O=C1CC=CCC1Cc1ccccc1 + Cl,15.6
O=C1CCC(Cl)CC1Cc1ccccc1 + CN = CN=C1CCC(Cl)CC1Cc1ccccc1 + O,-0.3
O=C1CCC(Cl)CC1Cc1ccccc1 + CO = COC1(O)CCC(Cl)CC1Cc1ccccc1,-10.5
O=C1CCC(Cl)CC1Cc1ccccc1 + ClCl = O=C1CCC(Cl)CC1Cc1ccc(Cl)cc1 + Cl,-29.4
O=C1CCC(Cl)CC1F + [H][H] = OC1CCC(Cl)CC1F,-20.6
O=C1CCC(Cl)CC1F = O=C1CC=CCC1F + Cl,14.9
O=C1CCC(Cl)CC1F + ClCl = O=C1C(F)CC(Cl)CC1Cl + Cl,-26.5
O=C1CCC(Cl)CC1F = O=C1CCC=CC1F + Cl,16.7
O=C1CCC(Cl)CC1F + ClCl = O=C1CCC(Cl)C(Cl)C1F + Cl,-27.4
O=C1CCC(Cl)CC1F + CN = CN=C1CCC(Cl)CC1F + O,-3.3
O=C1CCC(Cl)CC1F + C#N = N#CC1(O)CCC(Cl)CC1F,-16.0
O=C1CCC(Cl)CC1F + O = O=C1CCC(O)CC1F + Cl,4.7
O=C1CCC(Cl)CC1S + NO = ON=C1CCC(Cl)CC1S + O,-11.3
O=C1CCC(Cl)CC1S + ClCl = O=C1C(S)CC(Cl)CC1Cl + Cl,-26.6
O=C1CCC(Cl)CC1S + O = OC1(O)CCC(Cl)CC1S,-10.8
O=C1CCC(Cl)CC1S + O = O=C1CCC(O)CC1S + Cl,5.2
O=C1CCC(Cl)CC1S + [H][H] = OC1CCC(Cl)CC1S,-18.2
O=C1CCC(Cl)CC1S = O=C1CCC=CC1S + Cl,15.2
O=C1CCC(Cl)CC1S + CN = CN=C1CCC(Cl)CC1S + O,-0.9
O=C1CCC(Cl)CC1S + C#N = N#CC1(O)CCC(Cl)CC1S,-16.0